Electron affinities of radicals, calculated (isolated molecules, 298.15 K, ±0.6 kcal/mol):

radical	anion	electron affinity (kcal/mol)
[C]#CC(Cl)CCc1ccc([N+](=O)[O-])cc1	[C-]#CC(Cl)CCc1ccc([N+](=O)[O-])cc1	88.3